Calculated conformers (gas phase, atoms numbered as in the SMILES, hydrogens last, from a machine-learned potential, ±0.1 kcal/mol)

**COC/C=N/OC(=O)Cc1ccc(C)cc1**

conformer: shape | energy above the lowest (kcal/mol)
1: C1-O2-C3-C4 -73°; O2-C3-C4-N5 115°; C4-N5-O6-C7 164°; N5-O6-C7-O8 177°; O6-C7-C9-C10 -67° | 0.00
2: C1-O2-C3-C4 75°; O2-C3-C4-N5 -121°; C4-N5-O6-C7 -173°; N5-O6-C7-O8 0°; O6-C7-C9-C10 -85° | 1.08
3: C1-O2-C3-C4 -74°; O2-C3-C4-N5 118°; C4-N5-O6-C7 169°; N5-O6-C7-O8 -7°; O6-C7-C9-C10 -91° | 1.19
4: C1-O2-C3-C4 72°; O2-C3-C4-N5 -122°; C4-N5-O6-C7 174°; N5-O6-C7-O8 177°; O6-C7-C9-C10 -75° | 1.30
5: C1-O2-C3-C4 -179°; O2-C3-C4-N5 -131°; C4-N5-O6-C7 179°; N5-O6-C7-O8 1°; O6-C7-C9-C10 91° | 1.49

**COC/C=N/OC(=O)Cc1ccc([N+](=O)[O-])cc1**

1: C1-O2-C3-C4 74°; O2-C3-C4-N5 -117°; C4-N5-O6-C7 -167°; N5-O6-C7-O8 -178°; O6-C7-C9-C10 67° | 0.00
2: C1-O2-C3-C4 75°; O2-C3-C4-N5 -120°; C4-N5-O6-C7 -170°; N5-O6-C7-O8 1°; O6-C7-C9-C10 -84° | 0.95
3: C1-O2-C3-C4 -73°; O2-C3-C4-N5 122°; C4-N5-O6-C7 174°; N5-O6-C7-O8 -4°; O6-C7-C9-C10 -93° | 0.96
4: C1-O2-C3-C4 74°; O2-C3-C4-N5 -121°; C4-N5-O6-C7 -167°; N5-O6-C7-O8 2°; O6-C7-C9-C10 -82° | 0.98
5: C1-O2-C3-C4 -177°; O2-C3-C4-N5 -127°; C4-N5-O6-C7 178°; N5-O6-C7-O8 -180°; O6-C7-C9-C10 -78° | 1.12

**COC/C=N\OC(=O)Cc1ccc([N+](=O)[O-])cc1**

1: C1-O2-C3-C4 179°; O2-C3-C4-N5 -178°; C4-N5-O6-C7 178°; N5-O6-C7-O8 178°; O6-C7-C9-C10 -178° | 0.00
2: C1-O2-C3-C4 -179°; O2-C3-C4-N5 177°; C4-N5-O6-C7 -166°; N5-O6-C7-O8 2°; O6-C7-C9-C10 -51° | 0.30
3: C1-O2-C3-C4 -74°; O2-C3-C4-N5 108°; C4-N5-O6-C7 -154°; N5-O6-C7-O8 3°; O6-C7-C9-C10 -71° | 1.08
4: C1-O2-C3-C4 -73°; O2-C3-C4-N5 109°; C4-N5-O6-C7 -154°; N5-O6-C7-O8 3°; O6-C7-C9-C10 -68° | 1.09